# Calculated effects of one substituent (gas phase, 298.15 K, from a machine-learned potential, ±0.02 eV)

## Bond dissociation enthalpy

substituent,molecule,product,bond dissociation enthalpy (eV)
dimethylphosphino,CC(=O)OC(F)CP(C)C,CC(=O)O[C](F)CP(C)C + [H],4.363
dimethylamino,CC(=O)OC(F)CN(C)C,CC(=O)O[C](F)CN(C)C + [H],4.394
carboxymethyl,CC(=O)OC(F)CCC(=O)O,CC(=O)O[C](F)CCC(=O)O + [H],4.403
phenyl,CC(=O)OC(F)Cc1ccccc1,CC(=O)O[C](F)Cc1ccccc1 + [H],4.417
H,CC(=O)OC(C)F,C[C](F)OC(C)=O + [H],4.419
hydroxymethyl,CC(=O)OC(F)CCO,CC(=O)O[C](F)CCO + [H],4.424
acetamido,CC(=O)NCC(F)OC(C)=O,CC(=O)NC[C](F)OC(C)=O + [H],4.512

substituent,molecule,product,bond dissociation enthalpy (eV)
carbamoyl,CC(C)(C)c1ccc2cccc(C(N)=O)c2c1,CC(C)(C)c1ccc2cc[c]c(C(N)=O)c2c1 + [H],4.825
dimethylamino,CN(C)c1cccc2ccc(C(C)(C)C)cc12,CN(C)c1[c]ccc2ccc(C(C)(C)C)cc12 + [H],4.864
cyclopropyl,CC(C)(C)c1ccc2cccc(C3CC3)c2c1,CC(C)(C)c1ccc2cc[c]c(C3CC3)c2c1 + [H],4.878
vinyl,C=Cc1cccc2ccc(C(C)(C)C)cc12,C=Cc1[c]ccc2ccc(C(C)(C)C)cc12 + [H],4.884
H,CC(C)(C)c1ccc2ccccc2c1,CC(C)(C)c1ccc2cc[c]cc2c1 + [H],4.886
methoxycarbonyl,COC(=O)c1cccc2ccc(C(C)(C)C)cc12,COC(=O)c1[c]ccc2ccc(C(C)(C)C)cc12 + [H],4.892
carboxy,CC(C)(C)c1ccc2cccc(C(=O)O)c2c1,CC(C)(C)c1ccc2cc[c]c(C(=O)O)c2c1 + [H],4.897
formyl,CC(C)(C)c1ccc2cccc(C=O)c2c1,CC(C)(C)c1ccc2cc[c]c(C=O)c2c1 + [H],4.906

## Proton affinity

substituent,molecule,product,proton affinity (eV)
nitro,COC(=O)c1cc([N+](=O)[O-])no1,COC(=O)c1cc([N+](=O)[O-])[nH+]o1,8.094
fluoro,COC(=O)c1cc(F)no1,COC(=O)c1cc(F)[nH+]o1,8.394
carboxy,COC(=O)c1cc(C(=O)O)no1,COC(=O)c1cc(C(=O)O)[nH+]o1,8.606
methoxycarbonyl,COC(=O)c1cc(C(=O)OC)on1,COC(=O)c1cc(C(=O)OC)o[nH+]1,8.767
vinyl,C=Cc1cc(C(=O)OC)on1,C=Cc1cc(C(=O)OC)o[nH+]1,8.949
methoxy,COC(=O)c1cc(OC)no1,COC(=O)c1cc(OC)[nH+]o1,8.970
acetoxy,COC(=O)c1cc(OC(C)=O)no1,COC(=O)c1cc(OC(C)=O)[nH+]o1,9.058
cyclopropyl,COC(=O)c1cc(C2CC2)no1,COC(=O)c1cc(C2CC2)[nH+]o1,9.127